# Bond strengths (calculated, isolated molecules, 298.15 K, ±0.5 kcal/mol)

## C=CC1CC(SC)C(=O)O1

bond: radicals formed, bond dissociation enthalpy (kcal/mol)
- C-S: C=CC1C[CH]C(=O)O1 + C[S], 68.2
- C-S: C=CC1CC([S])C(=O)O1 + [CH3], 76.4
- C-H: C=C[C]1CC(SC)C(=O)O1 + [H], 82.7
- C-H: C=CC1C[C](SC)C(=O)O1 + [H], 85.2
- C-H: [CH2]SC1CC(C=C)OC1=O + [H], 95.2
- C-H: C=CC1[CH]C(SC)C(=O)O1 + [H], 99.2
- C-C: [CH]=C + CSC1C[CH]OC1=O, 100.1
- C-H: C=[C]C1CC(SC)C(=O)O1 + [H], 110.0
- C-H: [CH]=CC1CC(SC)C(=O)O1 + [H], 112.3

## C=CC1CC([N+](=O)[O-])C(=O)O1

- C-N: C=CC1C[CH]C(=O)O1 + O=[N+][O-], 51.0
- C-H: C=C[C]1CC([N+](=O)[O-])C(=O)O1 + [H], 83.4
- C-H: C=CC1C[C]([N+](=O)[O-])C(=O)O1 + [H], 97.1
- C-H: C=CC1[CH]C([N+](=O)[O-])C(=O)O1 + [H], 99.7
- C-C: [CH]=C + O=C1O[CH]CC1[N+](=O)[O-], 100.6
- C-H: C=[C]C1CC([N+](=O)[O-])C(=O)O1 + [H], 110.1
- C-H: [CH]=CC1CC([N+](=O)[O-])C(=O)O1 + [H], 112.0

## C=CC1CC([N+](=O)[O-])OC1=O

- C-N: C=CC1C[CH]OC1=O + O=[N+][O-], 58.9
- C-H: C=C[C]1CC([N+](=O)[O-])OC1=O + [H], 80.3
- C-C: [CH]=C + O=C1[CH]CC([N+](=O)[O-])O1, 95.8
- C-H: C=CC1C[C]([N+](=O)[O-])OC1=O + [H], 96.8
- C-H: C=CC1[CH]C([N+](=O)[O-])OC1=O + [H], 100.6
- C-H: C=[C]C1CC([N+](=O)[O-])OC1=O + [H], 109.1
- C-H: [CH]=CC1CC([N+](=O)[O-])OC1=O + [H], 110.9

## C=CC1CC(c2ccccc2)OC1=O

- C-H: C=C[C]1CC(c2ccccc2)OC1=O + [H], 80.2
- C-H: C=CC1C[C](c2ccccc2)OC1=O + [H], 85.0
- C-C: [CH]=C + O=C1[CH]CC(c2ccccc2)O1, 95.6
- C-H: C=CC1[CH]C(c2ccccc2)OC1=O + [H], 99.7
- C-C: C=CC1C[CH]OC1=O + [c]1ccccc1, 101.7
- C-H: C=[C]C1CC(c2ccccc2)OC1=O + [H], 108.7
- C-H: [CH]=CC1CC(c2ccccc2)OC1=O + [H], 111.1
- C-H: C=CC1CC(c2[c]cccc2)OC1=O + [H], 112.8
- C-H: C=CC1CC(c2c[c]ccc2)OC1=O + [H], 112.9
- C-H: C=CC1CC(c2cc[c]cc2)OC1=O + [H], 113.0

## CC(=O)C1CC(Br)OC1=O

- C-Br: CC(=O)C1C[CH]OC1=O + [Br], 68.9
- C-C: C[C]=O + O=C1[CH]CC(Br)O1, 78.7
- C-C: [CH3] + O=[C]C1CC(Br)OC1=O, 89.0
- C-H: CC(=O)[C]1CC(Br)OC1=O + [H], 90.4
- C-H: [CH2]C(=O)C1CC(Br)OC1=O + [H], 96.4
- C-H: CC(=O)C1C[C](Br)OC1=O + [H], 98.9
- C-H: CC(=O)C1[CH]C(Br)OC1=O + [H], 99.0

## CC(=O)C1CC(C#N)C(=O)O1

- C-C: C[C]=O + N#CC1C[CH]OC1=O, 80.4
- C-H: CC(=O)[C]1CC(C#N)C(=O)O1 + [H], 87.0
- C-C: [CH3] + N#CC1CC([C]=O)OC1=O, 87.8
- C-H: CC(=O)C1C[C](C#N)C(=O)O1 + [H], 88.0
- C-H: [CH2]C(=O)C1CC(C#N)C(=O)O1 + [H], 95.8
- C-H: CC(=O)C1[CH]C(C#N)C(=O)O1 + [H], 99.8
- C-C: CC(=O)C1C[CH]C(=O)O1 + [C]#N, 109.2

## CC(=O)C1CC(C(=O)O)C(=O)O1

- C-C: C[C]=O + O=C(O)C1C[CH]OC1=O, 80.6
- C-C: CC(=O)C1C[CH]C(=O)O1 + O=[C]O, 84.8
- C-C: [CH3] + O=[C]C1CC(C(=O)O)C(=O)O1, 86.9
- C-H: CC(=O)[C]1CC(C(=O)O)C(=O)O1 + [H], 87.2
- C-H: CC(=O)C1C[C](C(=O)O)C(=O)O1 + [H], 89.9
- C-H: [CH2]C(=O)C1CC(C(=O)O)C(=O)O1 + [H], 96.2
- C-H: CC(=O)C1[CH]C(C(=O)O)C(=O)O1 + [H], 99.4
- C-O: CC(=O)C1CC([C]=O)C(=O)O1 + [OH], 110.4
- O-H: CC(=O)C1CC(C([O])=O)C(=O)O1 + [H], 112.0

## CC(=O)C1CC(C(=O)O)OC1=O

- C-C: C[C]=O + O=C1[CH]CC(C(=O)O)O1, 78.8
- C-C: CC(=O)C1C[CH]OC1=O + O=[C]O, 88.3
- C-C: [CH3] + O=[C]C1CC(C(=O)O)OC1=O, 89.1
- C-H: CC(=O)C1C[C](C(=O)O)OC1=O + [H], 89.7
- C-H: CC(=O)[C]1CC(C(=O)O)OC1=O + [H], 90.4
- C-H: [CH2]C(=O)C1CC(C(=O)O)OC1=O + [H], 96.5
- C-H: CC(=O)C1[CH]C(C(=O)O)OC1=O + [H], 101.0
- C-O: CC(=O)C1CC([C]=O)OC1=O + [OH], 109.9
- O-H: CC(=O)C1CC(C([O])=O)OC1=O + [H], 111.7